Acidities, calculated (gas phase, 298.15 K, ±3 kJ/mol):

CSc1cccc(S(=O)(=O)NCN)c1:

ion formed: atom | deprotonation enthalpy (kJ/mol)
CSc1cccc(S(=O)(=O)[N-]CN)c1: N | 1418.5

CSc1cccc(S(=O)(=O)NCOC(C)=O)c1:

CSc1cccc(S(=O)(=O)[N-]COC(C)=O)c1: N | 1403.8
[CH2-]C(=O)OCNS(=O)(=O)c1cccc(SC)c1: C | 1472.2

CSc1cccc(S(=O)(=O)NCS)c1:

CSc1cccc(S(=O)(=O)NC[S-])c1: S | 1380.2
CSc1cccc(S(=O)(=O)[N-]CS)c1: N | 1397.9

Cc1cccc(S(=O)(=O)NCC#N)c1:

Cc1cccc(S(=O)(=O)[N-]CC#N)c1: N | 1389.2
Cc1cccc(S(=O)(=O)N[CH-]C#N)c1: C | 1473.9

Cc1cccc(S(=O)(=O)NCC2CC2)c1:

Cc1cccc(S(=O)(=O)[N-]CC2CC2)c1: N | 1436.3

Cc1cccc(S(=O)(=O)NCCN)c1:

Cc1cccc(S(=O)(=O)[N-]CCN)c1: N | 1430.9

Cc1cccc(S(=O)(=O)NCCO)c1:

Cc1cccc(S(=O)(=O)[N-]CCO)c1: N | 1412.5

Cc1cccc(S(=O)(=O)NCN(C)C)c1:

Cc1cccc(S(=O)(=O)[N-]CN(C)C)c1: N | 1428.8

Cc1cccc(S(=O)(=O)NCS(C)(=O)=O)c1:

Cc1cccc(S(=O)(=O)[N-]CS(C)(=O)=O)c1: N | 1374.4
Cc1cccc(S(=O)(=O)N[CH-]S(C)(=O)=O)c1: C | 1476.3
[CH2-]S(=O)(=O)CNS(=O)(=O)c1cccc(C)c1: C | 1479.2

Cc1cccc(S(=O)(=O)NCc2ccccc2)c1:

Cc1cccc(S(=O)(=O)[N-]Cc2ccccc2)c1: N | 1426.1

N#CCNS(=O)(=O)c1cccc(C#N)c1:

N#CC[N-]S(=O)(=O)c1cccc(C#N)c1: N | 1351.1
N#C[CH-]NS(=O)(=O)c1cccc(C#N)c1: C | 1446.3